## Electron affinities of radicals, calculated (isolated molecules, 298.15 K, ±2 kJ/mol)

radical: anion; electron affinity (kJ/mol)
- [O]CCN1CCCN1: [O-]CCN1CCCN1; 211.5
- OCCN1CCC[N]1: OCCN1CCC[N-]1; 54.6
- [O]CCN1CCCNC1: [O-]CCN1CCCNC1; 189.4
- OCCN1CCC[N]C1: OCCN1CCC[N-]C1; 121.7
- [O]CCN1CCCOC1: [O-]CCN1CCCOC1; 197.3
- OCC[N]C1Cc2nc(Cl)ccc2C1N(CC=NO)CC(F)(F)F: OCC[N-]C1Cc2nc(Cl)ccc2C1N(CC=NO)CC(F)(F)F; 179.3
- [O]N=CCN(CC(F)(F)F)C1c2ccc(Cl)nc2CC1NCCO: [O-]N=CCN(CC(F)(F)F)C1c2ccc(Cl)nc2CC1NCCO; 226.3